**Tautomers, computed (isolated molecules, 298.15 K, ±0.6 kcal/mol)**

| tautomer A | tautomer B | ΔH (A to B) (kcal/mol) | ΔG (A to B) (kcal/mol) |
| --- | --- | --- | --- |
| CC(=O)Oc1coc(C(C)(C)C)n1 | C=C(O)Oc1coc(C(C)(C)C)n1 | 25.3 | 26.1 |
| Sc1cc(-c2ccccc2)on1 | S=c1cc(-c2ccccc2)o[nH]1 | 9.3 | 9.6 |